Electron affinities of radicals, computed (gas phase, 298.15 K, ±0.03 eV)

radical: anion; electron affinity (eV)
[CH2]C(=O)Oc1cccc(C=CCC)c1: [CH2-]C(=O)Oc1cccc(C=CCC)c1; 2.208
[CH2]S(=O)(=O)c1cccc(C=CCC)c1: [CH2-]S(=O)(=O)c1cccc(C=CCC)c1; 2.375
CCc1cccc(C=C[CH]C#N)c1: CCc1cccc(C=C[CH-]C#N)c1; 1.973
CCc1cccc(C=C[CH]C(=O)O)c1: CCc1cccc(C=C[CH-]C(=O)O)c1; 2.007
CCc1cccc(C=CCC([O])=O)c1: CCc1cccc(C=CCC(=O)[O-])c1; 3.685